# Computed reaction enthalpies from bond strengths (gas phase, 298.15 K, bond dissociation enthalpies in kcal/mol, ±0.5 kcal/mol)

CC(=O)COC(=O)O + Br -> CC(=O)CBr + O=C(O)O; broken C-O in CC(=O)COC(=O)O 82.1, Br-H in Br 87.2; formed C-Br in CC(=O)CBr 62.5, O-H in O=C(O)O 110.4; ΔH 169.3 - 172.9 = -3.6 kcal/mol